Calculated positions (Å) and forces (eV/Å, ±0.009), distorted molecules. Atoms in the order of the SMILES, hydrogens last

## CC(=O)O[SiH2]OCC(C)C

Energy above the relaxed shape: 0.370 eV

atom x y z Fx Fy Fz
C1 1.154 0.183 3.533 -0.007 -0.010 0.025
C2 1.339 0.026 2.057 0.011 0.028 -0.041
O3 1.338 0.928 1.255 -0.007 -0.015 0.020
O4 1.507 -1.256 1.688 -0.001 -0.012 0.014
Si5 1.823 -1.607 0.075 0.017 -0.006 -0.009
O6 0.573 -1.334 -0.908 -0.011 -0.020 0.018
C7 0.240 -0.087 -1.521 0.000 0.003 -0.029
C8 -1.102 0.418 -1.029 -0.062 0.107 -0.097
C9 -2.210 -0.578 -1.343 -1.180 5.468 -2.492
C10 -1.384 1.777 -1.656 0.021 0.018 0.006
H11 0.296 -0.406 3.851 0.010 0.009 0.002
H12 1.007 1.229 3.778 0.003 -0.007 -0.004
H13 2.029 -0.209 4.050 -0.014 0.006 -0.007
H14 3.014 -0.844 -0.329 -0.008 -0.003 0.001
H15 2.043 -3.053 0.108 -0.005 0.009 -0.001
H16 0.197 -0.262 -2.599 -0.002 0.009 0.012
H17 1.016 0.652 -1.316 0.002 0.002 -0.003
H18 -1.025 0.542 0.053 0.001 -0.006 0.029
H19 -2.024 -1.434 -0.958 1.262 -5.757 2.599
H20 -2.309 -0.706 -2.424 -0.024 0.096 -0.009
H21 -3.167 -0.225 -0.959 -0.019 0.088 -0.047
H22 -0.609 2.500 -1.403 -0.006 0.005 0.001
H23 -1.433 1.696 -2.745 -0.002 -0.005 0.020
H24 -2.340 2.169 -1.311 0.018 -0.007 -0.008

Bond to hydrogen, length, relaxed length, force on H away from its neighbour:
C1–H11 1.088 1.088 -0.012
C1–H12 1.084 1.084 -0.008
C1–H13 1.089 1.089 -0.017
Si5–H14 1.471 1.471 -0.008
Si5–H15 1.463 1.463 -0.010
C7–H16 1.093 1.093 -0.013
C7–H17 1.091 1.091 0.002
C8–H18 1.092 1.092 0.028
C9–H19 0.957 1.088 6.441
C9–H20 1.093 1.093 0.000
C9–H21 1.090 1.090 0.029
C10–H22 1.090 1.090 -0.001
C10–H23 1.093 1.093 -0.019
C10–H24 1.089 1.089 -0.021

## CC(C)[C@H]1C[C@H]1/C=C\C#N

Energy above the relaxed shape: 0.651 eV

atom x y z Fx Fy Fz
C1 0.074 2.236 -1.641 0.740 1.045 1.179
C2 -0.323 1.082 -0.733 -0.371 0.730 -0.080
C3 -1.549 0.412 -1.288 -1.165 -2.289 -0.218
C4 0.837 0.131 -0.572 -1.713 0.853 2.919
C5 1.829 0.311 0.514 -0.098 -0.830 -0.655
C6 0.845 -0.858 0.604 0.670 -1.014 -0.272
C7 -0.196 -0.846 1.635 0.342 -1.722 0.099
C8 -0.673 -1.961 2.262 1.191 1.513 -1.453
C9 -0.187 -3.227 1.923 1.804 -6.502 -1.597
N10 0.177 -4.360 1.627 -1.646 5.461 1.427
H11 0.351 1.874 -2.601 0.215 -0.327 -0.965
H12 -0.705 2.994 -1.762 -0.073 -0.280 0.050
H13 0.958 2.770 -1.221 -0.504 -0.363 -0.294
H14 -0.646 1.515 0.220 0.448 -0.109 0.158
H15 -1.910 -0.448 -0.588 0.583 1.439 -1.228
H16 -1.343 -0.055 -2.297 -0.159 0.413 1.009
H17 -2.402 1.101 -1.435 0.495 -0.207 0.191
H18 1.136 -0.304 -1.437 1.046 -1.111 -2.523
H19 1.666 1.111 1.185 -0.091 0.690 0.572
H20 2.851 0.080 0.288 0.268 -0.088 0.139
H21 1.254 -1.887 0.386 -0.448 1.367 0.200
H22 -0.571 0.075 1.965 -0.539 1.223 0.271
H23 -1.425 -1.899 2.981 -0.994 0.105 1.072

Bond to hydrogen, length, relaxed length, force on H away from its neighbour:
C1–H11 1.063 1.091 1.039
C1–H12 1.094 1.090 -0.148
C1–H13 1.115 1.089 -0.684
C2–H14 1.095 1.095 -0.038
C3–H15 1.166 1.089 -1.979
C3–H16 1.131 1.091 -1.100
C3–H17 1.106 1.090 -0.536
C4–H18 1.013 1.086 2.939
C5–H19 1.057 1.081 0.900
C5–H20 1.072 1.080 0.245
C6–H21 1.129 1.081 -1.447
C7–H22 1.048 1.083 1.353
C8–H23 1.042 1.080 1.463